Computed reaction thermochemistry (isolated molecules, 298.15 K, ±3 kJ/mol):

reaction: type | reaction enthalpy (kJ/mol)
- CC(=O)O + CCN1CCC(O)CC1=O = CCN1CCC(OC(C)=O)CC1=O + O: reverse of the hydrolysis of the C(=O)-O bond | -15
- CNS(=O)(=O)c1cc(Cl)cc(C(N)=O)c1 + Cl = CNS(=O)(=O)c1cccc(C(N)=O)c1 + ClCl: reverse of the chlorination of the aromatic ring | 117
- CC=NO + Cc1ccc(F)cc1 = ON=CCc1ccc(F)cc1 + C: reverse of the exchange of groups with methane | -8
- O=Cc1cnc(CO)nc1 + [H][H] = OCc1cnc(CO)nc1: reverse of the loss of hydrogen from the alcohol | -66
- CC(C)c1cc(Cl)cc(CCl)c1 + Cl = CC(C)c1cccc(CCl)c1 + ClCl: reverse of the chlorination of the aromatic ring | 123
- CCF + [N-]=[N+]=CC=O = [N-]=[N+]=CC(=O)CF + C: reverse of the exchange of groups with methane | -8